Conformers, calculated (isolated molecules, atoms numbered as in the SMILES, hydrogens last, machine-learned potential, ±0.4 kJ/mol)

OCC[C@H]1C[C@H]2[C@@H](C1)SCC[C@@H]2C(F)(F)F

| conformer | shape | ΔE (kJ/mol) |
| --- | --- | --- |
| 1 | H17-O1-C2-C3 -66°; O1-C2-C3-C4 64°; C2-C3-C4-C5 62°; C11-C12-C13-F14 -56° | 0.00 |
| 2 | H17-O1-C2-C3 -179°; O1-C2-C3-C4 58°; C2-C3-C4-C5 63°; C11-C12-C13-F14 -179° | 0.46 |
| 3 | H17-O1-C2-C3 -179°; O1-C2-C3-C4 -177°; C2-C3-C4-C5 178°; C11-C12-C13-F14 -57° | 0.48 |
| 4 | H17-O1-C2-C3 60°; O1-C2-C3-C4 180°; C2-C3-C4-C5 177°; C11-C12-C13-F14 -177° | 0.71 |
| 5 | H17-O1-C2-C3 67°; O1-C2-C3-C4 68°; C2-C3-C4-C5 174°; C11-C12-C13-F14 -176° | 1.76 |

CC(=O)[C@H]1CCC[C@@H]1CO

| conformer | shape | ΔE (kJ/mol) |
| --- | --- | --- |
| 1 | C1-C2-C4-C5 70°; C7-C8-C9-O10 -172°; C8-C9-O10-H24 -39°; hydrogen bond O10-H···O3 2.27 Å | 0.00 |
| 2 | C1-C2-C4-C5 166°; C7-C8-C9-O10 177°; C8-C9-O10-H24 179° | 2.62 |
| 3 | C1-C2-C4-C5 -32°; C7-C8-C9-O10 173°; C8-C9-O10-H24 53°; hydrogen bond O10-H···O3 2.07 Å | 2.91 |
| 4 | C1-C2-C4-C5 172°; C7-C8-C9-O10 63°; C8-C9-O10-H24 -63° | 6.83 |
| 5 | C1-C2-C4-C5 72°; C7-C8-C9-O10 63°; C8-C9-O10-H24 67° | 7.80 |

CC(C)(CC(F)F)[C@]1(/C=N/O)[C@@H]2S[C@@H](S)CC[C@@H]2C[C@@H]1C(F)(F)F

| conformer | shape | ΔE (kJ/mol) |
| --- | --- | --- |
| 1 | C1-C2-C4-C5 72°; C2-C4-C5-F6 -163°; C1-C2-C8-C9 64°; C2-C8-C9-N10 114°; C9-N10-O11-H35 179° | 0.00 |
| 2 | C1-C2-C4-C5 -95°; C2-C4-C5-F6 -179°; C1-C2-C8-C9 57°; C2-C8-C9-N10 113°; C9-N10-O11-H35 180° | 0.12 |
| 3 | C1-C2-C4-C5 43°; C2-C4-C5-F6 180°; C1-C2-C8-C9 -180°; C2-C8-C9-N10 113°; C9-N10-O11-H35 179° | 1.60 |
| 4 | C1-C2-C4-C5 90°; C2-C4-C5-F6 -62°; C1-C2-C8-C9 -51°; C2-C8-C9-N10 118°; C9-N10-O11-H35 179° | 4.41 |
| 5 | C1-C2-C4-C5 75°; C2-C4-C5-F6 -161°; C1-C2-C8-C9 72°; C2-C8-C9-N10 -97°; C9-N10-O11-H35 179° | 10.47 |

CC(C)(CC(F)F)[C@]1(/C=N\O)[C@H](C(F)(F)F)C[C@H]2CC[C@H](S)S[C@H]21

| conformer | shape | ΔE (kJ/mol) |
| --- | --- | --- |
| 1 | C1-C2-C4-C5 -86°; C2-C4-C5-F6 62°; C1-C2-C8-C9 -38°; C2-C8-C9-N10 -90°; C9-N10-O11-H35 180°; C17 on C18 equatorial; S22 on C21 equatorial; C8 on C24 axial | 0.00 |
| 2 | C1-C2-C4-C5 -35°; C2-C4-C5-F6 -163°; C1-C2-C8-C9 -40°; C2-C8-C9-N10 -92°; C9-N10-O11-H35 -179° | 4.65 |
| 3 | C1-C2-C4-C5 81°; C2-C4-C5-F6 -179°; C1-C2-C8-C9 78°; C2-C8-C9-N10 -90°; C9-N10-O11-H35 -180° | 10.49 |
| 4 | C1-C2-C4-C5 140°; C2-C4-C5-F6 -79°; C1-C2-C8-C9 -159°; C2-C8-C9-N10 -86°; C9-N10-O11-H35 180° | 10.84 |

O=C(Cn1c(F)cnc1NO)c1ccc2c(c1)CCC2

| conformer | shape | ΔE (kJ/mol) |
| --- | --- | --- |
| 1 | O1-C2-C3-N4 -119°; C2-C3-N4-C5 -129°; N8-C9-N10-O11 -124°; C9-N10-O11-H25 -117°; O1-C2-C12-C13 11°; hydrogen bond O11-H···O1 2.11 Å | 0.00 |
| 2 | O1-C2-C3-N4 -118°; C2-C3-N4-C5 -130°; N8-C9-N10-O11 -123°; C9-N10-O11-H25 -116°; O1-C2-C12-C13 -170°; hydrogen bond O11-H···O1 2.10 Å | 0.22 |
| 3 | O1-C2-C3-N4 -118°; C2-C3-N4-C5 -128°; N8-C9-N10-O11 -124°; C9-N10-O11-H25 -117°; O1-C2-C12-C13 -168°; hydrogen bond O11-H···O1 2.11 Å | 0.23 |
| 4 | O1-C2-C3-N4 -121°; C2-C3-N4-C5 -117°; N8-C9-N10-O11 109°; C9-N10-O11-H25 120°; O1-C2-C12-C13 -162°; hydrogen bond O11-H···O1 2.26 Å | 6.67 |

N[C@H]1CCN(Br)C(=O)C1

| conformer | shape | ΔE (kJ/mol) |
| --- | --- | --- |
| 1 | H10-N1-C2-C3 66° | 0.00 |
| 2 | H10-N1-C2-C3 65° | 1.83 |
| 3 | H10-N1-C2-C3 171° | 4.42 |
| 4 | H10-N1-C2-C3 174° | 15.78 |
| 5 | H10-N1-C2-C3 63° | 19.57 |

18
N[C@H]1CCN(Br)C(=O)C1 conformer 1, 0.00 kJ/mol
N 1.56 -0.50 0.83
C 0.99 -0.37 -0.51
C -0.28 -1.19 -0.59
C -1.28 -0.75 0.46
N -1.50 0.69 0.39
Br -2.82 1.29 1.54
C -0.50 1.61 0.13
O -0.57 2.77 0.46
C 0.63 1.09 -0.74
H 1.87 -1.45 1.00
H 2.37 0.10 0.93
H 1.68 -0.69 -1.30
H -0.06 -2.25 -0.43
H -0.71 -1.09 -1.59
H -0.93 -1.02 1.46
H -2.24 -1.24 0.30
H 0.33 1.24 -1.78
H 1.48 1.75 -0.56

18
N[C@H]1CCN(Br)C(=O)C1 conformer 2, 1.83 kJ/mol
N -0.93 1.03 -1.92
C -0.14 0.65 -0.76
C -1.03 0.51 0.45
C -0.20 0.14 1.67
N 0.62 -1.04 1.38
Br 1.52 -1.70 2.86
C 1.21 -1.31 0.17
O 2.16 -2.06 0.04
C 0.52 -0.69 -1.03
H -1.33 1.95 -1.79
H -0.35 1.08 -2.75
H 0.65 1.39 -0.53
H -1.55 1.45 0.67
H -1.78 -0.25 0.25
H -0.84 -0.11 2.51
H 0.44 0.97 1.97
H -0.25 -1.39 -1.37
H 1.27 -0.63 -1.82

18
N[C@H]1CCN(Br)C(=O)C1 conformer 3, 4.42 kJ/mol
N 1.56 1.14 0.12
C 0.12 1.21 -0.07
C -0.27 0.43 -1.32
C 0.07 -1.04 -1.16
N -0.45 -1.56 0.11
Br -0.18 -3.39 0.33
C -0.58 -0.84 1.28
O -0.67 -1.37 2.37
C -0.70 0.66 1.10
H 1.84 1.77 0.86
H 1.85 0.22 0.41
H -0.14 2.26 -0.21
H 0.26 0.81 -2.18
H -1.35 0.54 -1.49
H 1.15 -1.19 -1.20
H -0.38 -1.63 -1.96
H -0.39 1.10 2.05
H -1.76 0.88 0.96

18
N[C@H]1CCN(Br)C(=O)C1 conformer 4, 15.78 kJ/mol
N -0.01 0.20 2.35
C -0.42 0.09 0.95
C 0.15 1.27 0.15
C 0.59 0.86 -1.26
N -0.26 -0.22 -1.76
Br -0.38 -0.37 -3.61
C -0.30 -1.41 -1.06
O -0.66 -2.46 -1.54
C 0.10 -1.23 0.39
H -0.46 -0.51 2.90
H -0.31 1.09 2.72
H -1.51 0.08 0.83
H -0.60 2.06 0.08
H 1.01 1.66 0.68
H 1.64 0.54 -1.26
H 0.51 1.69 -1.95
H 1.19 -1.25 0.46
H -0.29 -2.09 0.94